## Bond dissociation enthalpies (computed, isolated molecules, 298.15 K, ±0.5 kcal/mol)

### CP(C)C1CC1(C)S

| bond | radicals formed | bond dissociation enthalpy (kcal/mol) |
| --- | --- | --- |
| C-P | methyl radical ([CH3]) + C[P]C1CC1(C)S | 74.5 |
| C-S | C[C]1CC1P(C)C + sulfanyl radical ([SH]) | 80.8 |
| C-P | C[P]C + CC1(S)[CH]C1 | 82.0 |
| S-H | CP(C)C1CC1(C)[S] + hydrogen atom ([H]) | 83.8 |
| C-C | CP(C)C1C[C]1S + methyl radical ([CH3]) | 91.4 |
| C-H | [CH2]P(C)C1CC1(C)S + hydrogen atom ([H]) | 97.8 |
| C-H | [CH2]C1(S)CC1P(C)C + hydrogen atom ([H]) | 99.2 |
| C-H | CP(C)[C]1CC1(C)S + hydrogen atom ([H]) | 100.0 |
| C-H | CP(C)C1[CH]C1(C)S + hydrogen atom ([H]) | 107.7 |

### CP(C)C1CCC(O)C1

| bond | radicals formed | bond dissociation enthalpy (kcal/mol) |
| --- | --- | --- |
| C-P | C[P]C + OC1C[CH]CC1 | 69.9 |
| C-P | methyl radical ([CH3]) + C[P]C1CCC(O)C1 | 74.8 |
| C-H | CP(C)[C]1CCC(O)C1 + hydrogen atom ([H]) | 92.3 |
| C-O | CP(C)C1C[CH]CC1 + hydroxyl radical ([OH]) | 93.3 |
| C-H | CP(C)C1CC[C](O)C1 + hydrogen atom ([H]) | 94.1 |
| C-H | CP(C)C1[CH]CC(O)C1 + hydrogen atom ([H]) | 96.4 |
| C-H | CP(C)C1C[CH]C(O)C1 + hydrogen atom ([H]) | 96.7 |
| C-H | CP(C)C1[CH]C(O)CC1 + hydrogen atom ([H]) | 97.6 |
| C-H | [CH2]P(C)C1CCC(O)C1 + hydrogen atom ([H]) | 97.6 |
| O-H | CP(C)C1CCC([O])C1 + hydrogen atom ([H]) | 104.9 |

### CP(C)C1CCCC1F

| bond | radicals formed | bond dissociation enthalpy (kcal/mol) |
| --- | --- | --- |
| C-P | C[P]C + FC1[CH]CCC1 | 70.3 |
| C-P | methyl radical ([CH3]) + C[P]C1CCCC1F | 74.9 |
| C-H | CP(C)[C]1CCCC1F + hydrogen atom ([H]) | 92.1 |
| C-H | CP(C)C1[CH]CCC1F + hydrogen atom ([H]) | 97.3 |
| C-H | [CH2]P(C)C1CCCC1F + hydrogen atom ([H]) | 97.5 |
| C-H | CP(C)C1CCC[C]1F + hydrogen atom ([H]) | 97.7 |
| C-H | CP(C)C1C[CH]CC1F + hydrogen atom ([H]) | 98.4 |
| C-H | CP(C)C1CC[CH]C1F + hydrogen atom ([H]) | 98.4 |
| C-F | CP(C)C1[CH]CCC1 + fluorine atom ([F]) | 112.3 |